# Enthalpies of isomers of C6H11NO, calculated (isolated molecules, 298.15 K, ±0.18 kcal/mol)

isomer: ΔH relative to the lowest isomer listed (kcal/mol)
C=C(C)/C(CO)=N\C: 0.0
C=C(C)/C(CO)=N/C: 3.1